Distorted molecules, computed positions (Å), relaxed positions (Å), forces (eV/Å, ±0.009) and work on the way back, half of force times distance (eV). Atoms in the order of the SMILES, hydrogens last

**CSc1cc(C(N)=O)n[nH]1**

atom x y z x0 y0 z0 Fx Fy Fz work
C1 1.393 2.880 0.898 1.400 2.883 0.897 0.036 -0.483 0.273 -0.001
S2 1.335 2.441 -0.867 1.329 2.422 -0.840 -0.500 -0.929 0.921 0.023
C3 0.532 0.851 -0.666 0.510 0.895 -0.680 1.253 2.570 -0.422 0.046
C4 0.150 0.103 0.398 0.163 0.118 0.405 0.876 0.412 2.981 0.019
C5 -0.448 -1.005 -0.140 -0.475 -1.002 -0.161 -1.074 -0.438 -2.636 0.042
C6 -1.038 -2.140 0.533 -1.043 -2.154 0.582 0.200 -0.577 5.721 0.144
N7 -1.640 -3.077 -0.158 -1.618 -3.099 -0.195 -0.058 0.177 -4.077 0.073
O8 -0.986 -2.252 1.812 -0.986 -2.213 1.798 0.128 0.805 -3.078 0.037
N9 -0.532 -0.907 -1.507 -0.524 -0.939 -1.488 0.414 -0.838 1.440 0.029
N10 0.145 0.212 -1.759 0.079 0.225 -1.781 -0.895 -0.036 -3.378 0.066
H11 2.020 2.162 1.469 2.004 2.174 1.457 -0.384 0.494 -0.486 0.009
H12 1.858 3.858 0.908 1.870 3.862 0.928 0.040 0.141 0.178 0.002
H13 0.388 2.930 1.355 0.399 2.943 1.315 0.482 -0.008 -0.423 0.011
H14 0.334 0.273 1.480 0.332 0.302 1.449 -0.209 -0.112 -1.208 0.017
H15 -2.030 -3.885 0.249 -1.992 -3.919 0.243 -0.187 -0.528 0.636 0.004
H16 -1.578 -2.998 -1.196 -1.604 -3.008 -1.194 -0.276 -0.273 1.437 0.006
H17 0.160 0.529 -2.770 0.155 0.514 -2.739 0.153 -0.380 2.123 0.035

Sum of the work: 0.562 eV. Energy above the relaxed shape: 0.576 eV

**COC(=O)/C=C/CC=O**

atom x y z x0 y0 z0 Fx Fy Fz work
C1 -0.332 -0.060 3.644 -0.351 -0.054 3.629 -1.346 0.293 -0.968 0.021
O2 -0.430 0.515 2.307 -0.467 0.518 2.322 -0.440 0.553 1.312 0.019
C3 0.162 -0.186 1.367 0.139 -0.192 1.354 -0.322 -0.097 -1.189 0.012
O4 0.725 -1.223 1.551 0.735 -1.221 1.555 0.747 -1.015 0.335 0.003
C5 -0.029 0.436 0.040 -0.032 0.466 0.041 -0.166 1.005 0.102 0.015
C6 0.475 -0.081 -1.072 0.456 -0.097 -1.064 0.552 -1.733 0.284 0.010
C7 0.323 0.523 -2.430 0.338 0.508 -2.421 0.483 -0.084 0.318 0.006
C8 -0.286 -0.418 -3.427 -0.282 -0.415 -3.441 -0.432 0.085 -1.351 0.009
O9 -0.623 -1.556 -3.208 -0.629 -1.546 -3.214 0.136 0.304 0.079 0.001
H10 -0.804 -1.050 3.628 -0.787 -1.049 3.645 0.275 0.303 0.151 0.004
H11 0.690 -0.112 3.910 0.694 -0.120 3.921 0.880 -0.185 0.407 0.005
H12 -0.892 0.639 4.267 -0.893 0.614 4.288 0.191 -0.237 -0.029 0.003
H13 -0.567 1.379 0.029 -0.566 1.405 0.024 0.010 -0.090 -0.002 -0.001
H14 0.987 -1.085 -0.939 0.963 -1.050 -0.977 -0.514 1.354 -0.493 0.039
H15 -0.270 1.447 -2.390 -0.243 1.432 -2.402 0.192 -0.174 -0.109 0.005
H16 1.324 0.771 -2.836 1.324 0.781 -2.810 -0.394 0.101 0.096 0.002
H17 -0.414 0.021 -4.481 -0.398 0.019 -4.450 0.149 -0.385 1.058 0.018

Sum of the work: 0.169 eV. Energy above the relaxed shape: 0.170 eV